## Effects of one substituent (computed, isolated molecules, 298.15 K, ±0.02 eV)

### Deprotonation enthalpy

substituent	molecule	product	deprotonation enthalpy (eV)
4-nitrophenyl	O=C(CB(O)O)c1ccc([N+](=O)[O-])cc1	O=C([CH-]B(O)O)c1ccc([N+](=O)[O-])cc1	14.335
cyanomethyl	N#CCC(=O)CB(O)O	N#CCC(=O)[CH-]B(O)O	14.405
chloromethyl	O=C(CCl)CB(O)O	O=C([CH-]B(O)O)CCl	14.668
phenoxy	O=C(CB(O)O)Oc1ccccc1	O=C([CH-]B(O)O)Oc1ccccc1	14.871
H	O=CCB(O)O	O=C[CH-]B(O)O	14.899
methyl	CC(=O)CB(O)O	CC(=O)[CH-]B(O)O	15.025
methoxy	COC(=O)CB(O)O	COC(=O)[CH-]B(O)O	15.207
hydroxy	O=C(O)CB(O)O	O=C(O)[CH-]B(O)O	15.240

substituent	molecule	product	deprotonation enthalpy (eV)
cyano	N#CC(N)C(=O)NCCN	N#C[C-](N)C(=O)NCCN	14.922
ethynyl	C#CC(N)C(=O)NCCN	C#C[C-](N)C(=O)NCCN	15.333
trifluoromethyl	NCCNC(=O)C(N)C(F)(F)F	NCCNC(=O)[C-](N)C(F)(F)F	15.438
methylthio	CSC(N)C(=O)NCCN	CS[C-](N)C(=O)NCCN	15.630
mercapto	NCCNC(=O)C(N)S	NCCNC(=O)[C-](N)S	15.788
benzyl	NCCNC(=O)C(N)Cc1ccccc1	NCCNC(=O)[C-](N)Cc1ccccc1	16.079
isopropyl	CC(C)C(N)C(=O)NCCN	CC(C)[C-](N)C(=O)NCCN	16.270
hydroxy	NCCNC(=O)C(N)O	NCCNC(=O)[C-](N)O	16.288

### Proton affinity

substituent	molecule	product	proton affinity (eV)
nitro	C=Cc1cncc([N+](=O)[O-])c1	C=Cc1c[nH+]cc([N+](=O)[O-])c1	9.175
fluoro	C=Cc1cncc(F)c1	C=Cc1c[nH+]cc(F)c1	9.464
acetyl	C=Cc1cncc(C(C)=O)c1	C=Cc1c[nH+]cc(C(C)=O)c1	9.607
methoxycarbonyl	C=Cc1cncc(C(=O)OC)c1	C=Cc1c[nH+]cc(C(=O)OC)c1	9.659
mercapto	C=Cc1cncc(S)c1	C=Cc1c[nH+]cc(S)c1	9.667
acetoxy	C=Cc1cncc(OC(C)=O)c1	C=Cc1c[nH+]cc(OC(C)=O)c1	9.773
isopropyl	C=Cc1cncc(C(C)C)c1	C=Cc1c[nH+]cc(C(C)C)c1	9.915
aminomethyl	C=Cc1cncc(CN)c1	C=Cc1c[nH+]cc(CN)c1	9.970